# Electron affinities of radicals, calculated (isolated molecules, 298.15 K, ±0.019 eV)

radical: anion | electron affinity (eV)
- [O]CC(O)(O)CF: [O-]CC(O)(O)CF | 2.817
- [O]C(O)(CO)CF: [O-]C(O)(CO)CF | 3.225